Computed bonds broken and formed (isolated molecules, 298.15 K, bond dissociation enthalpies in kJ/mol, from a machine-learned potential, ±2 kJ/mol)

COCCC(=N)OCN + hydrogen fluoride, F -> NCF + COCCC(=N)O
Broken: C-O in COCCC(=N)OCN 326.6, F-H in hydrogen fluoride, F 570.3
Formed: C-F in NCF 475.2, O-H in COCCC(=N)O 426.4
ΔH = 896.9 - 901.6 = -4.7 kJ/mol

CC(=O)CC(O)(C#N)OC(F)(F)F + ammonia, N -> CC(=O)CC(N)(O)OC(F)(F)F + hydrogen cyanide, C#N
Broken: C-C in CC(=O)CC(O)(C#N)OC(F)(F)F 463.2, N-H in ammonia, N 448.6
Formed: C-N in CC(=O)CC(N)(O)OC(F)(F)F 391.6, C-H in hydrogen cyanide, C#N 528.3
ΔH = 911.8 - 919.9 = -8.1 kJ/mol